# Calculated electron affinities of radicals (isolated molecules, 298.15 K, ±2 kJ/mol)

| radical | anion | electron affinity (kJ/mol) |
| --- | --- | --- |
| CC(C)[C]1CC(S)CCC1=O | CC(C)[C-]1CC(S)CCC1=O | 178 |
| CC(C)C1CC(S)C[CH]C1=O | CC(C)C1CC(S)C[CH-]C1=O | 184 |
| CC(C)C1CC([S])CCC1=O | CC(C)C1CC([S-])CCC1=O | 244 |